## Calculated tautomeric equilibria (gas phase, 298.15 K, from a machine-learned potential, ±4 kJ/mol)

tautomer A: tautomer B; ΔH (A to B) (kJ/mol); ΔG (A to B) (kJ/mol); B at equilibrium (%)
O=C(Oc1ccnnn1)C1Cc2cncnc21: O=C(Oc1ccnnn1)C1=C2N=CNC=C2C1; 56.2; 55.4; <1
O=C(Oc1ccnnn1)C1Cc2cncnc21: O=C(Oc1ccnnn1)C1=C2NC=NC=C2C1; 34.8; 34.4; <1
O=C(Oc1ccnnn1)C1Cc2cncnc21: OC(Oc1ccnnn1)=C1Cc2cncnc21; 68.3; 69.5; <1
O=C(Oc1ccoc1)c1ccccc1Cc1ccccn1: O=C(Oc1ccoc1)c1ccccc1C=C1C=CC=CN1; 78.0; 75.6; <1
O=C(Oc1ccoc1)c1ccccc1Cc1ccccn1: OC(Oc1ccoc1)=c1ccccc1=Cc1ccccn1; 192.6; 189.9; <1
O=C(Oc1ccoc1)c1ccccc1Cc1ccccn1: O=C(Oc1ccoc1)C1C=CC=CC1=Cc1ccccn1; 118.9; 117.5; <1
O=C(Oc1cnc2[nH]cnc2c1)c1ncns1: O=C(Oc1c[nH]c2ncnc-2c1)c1ncns1; 50.5; 50.7; <1
O=C(Oc1cnc2[nH]cnc2c1)c1ncns1: O=C(Oc1cnc2nc[nH]c2c1)c1ncns1; 14.2; 14.3; <1
O=C(Oc1cnc2[nH]cnc2n1)c1cnc2ncoc2n1: O=C(Oc1cnc2ncnc-2[nH]1)c1cnc2ncoc2n1; 68.6; 69.1; <1
O=C(Oc1cnc2[nH]cnc2n1)c1cnc2ncoc2n1: O=C(Oc1cnc2nc[nH]c2n1)c1cnc2ncoc2n1; 0.9; 0.9; 41
O=C(Oc1cnc2[nH]cnc2n1)c1cnc2ncoc2n1: O=C(Oc1c[nH]c2ncnc-2n1)c1cnc2ncoc2n1; 59.6; 59.8; <1
O=C(Oc1cnn(CC(=O)c2cc[nH]n2)n1)c1cnsc1: O=C(Oc1cnn(CC(O)=C2C=CN=N2)n1)c1cnsc1; 104.6; 107.3; <1
O=C(Oc1cnn(CC(=O)c2cc[nH]n2)n1)c1cnsc1: O=C(Oc1cnn(C=C(O)c2cc[nH]n2)n1)c1cnsc1; 15.0; 17.2; <1
O=C(Oc1cnn(CC(=O)c2cc[nH]n2)n1)c1cnsc1: O=C(Oc1cnn(CC(=O)c2ccn[nH]2)n1)c1cnsc1; 1.2; 2.8; 25
O=C(Oc1cnn(CC(=O)c2cc[nH]n2)n1)c1cnsc1: O=C(Oc1cnn(CC(=O)C2C=CN=N2)n1)c1cnsc1; 134.8; 134.0; <1
O=C(Oc1cnno1)c1ccc(NS(=O)(=O)c2ccccc2)nn1: O=S(=O)(N=C1C=CC(=C(O)Oc2cnno2)N=N1)c1ccccc1; 159.2; 158.8; <1
O=C(Oc1cnno1)c1ccc(NS(=O)(=O)c2ccccc2)nn1: O=C(Oc1cnno1)c1ccc(=NS(=O)(=O)c2ccccc2)[nH]n1; 0.9; 1.3; 37
O=C(Oc1cnno1)c1ccc(NS(=O)(=O)c2ccccc2)nn1: O=C(Oc1cnno1)C1C=CC(=NS(=O)(=O)c2ccccc2)N=N1; 160.0; 158.6; <1
O=C(Oc1nc(OC(F)(F)F)c[nH]1)c1nsc(Nc2nncs2)n1: O=C(Oc1ncc(OC(F)(F)F)[nH]1)c1nsc(=Nc2nncs2)[nH]1; 18.2; 19.7; <1
O=C(Oc1nc(OC(F)(F)F)c[nH]1)c1nsc(Nc2nncs2)n1: O=C(Oc1nc(OC(F)(F)F)c[nH]1)c1nc(=Nc2nncs2)s[nH]1; 33.2; 35.4; <1
O=C(Oc1nc(OC(F)(F)F)c[nH]1)c1nsc(Nc2nncs2)n1: O=C(Oc1ncc(OC(F)(F)F)[nH]1)c1nsc(Nc2nncs2)n1; 17.8; 17.7; <1
O=C(Oc1nc(OC(F)(F)F)c[nH]1)c1nsc(Nc2nncs2)n1: O=C(Oc1nc(OC(F)(F)F)c[nH]1)c1nsc(=Nc2nncs2)[nH]1; 6.9; 8.9; 3
O=C(Oc1nnc(C(=O)n2nnc(Cl)n2)o1)c1cc[nH]n1: O=C(Oc1nnc(C(=O)n2nnc(Cl)n2)o1)C1C=CN=N1; 138.4; 136.8; <1
O=C(Oc1nnc(C(=O)n2nnc(Cl)n2)o1)c1cc[nH]n1: O=C(c1nnc(OC(O)=C2C=CN=N2)o1)n1nnc(Cl)n1; 154.4; 155.6; <1
O=C(Oc1nnc(C(=O)n2nnc(Cl)n2)o1)c1cc[nH]n1: O=C(Oc1nnc(C(=O)n2nnc(Cl)n2)o1)c1ccn[nH]1; -0.8; -0.8; 58
O=C(Oc1nncnc1S)C(F)(F)c1nnc(Br)nc1Cl: O=C(Oc1n[nH]cnc1=S)C(F)(F)c1nnc(Br)nc1Cl; 6.1; 7.4; 5
O=C(Oc1nncnc1S)C(F)(F)c1nnc(Br)nc1Cl: O=C(Oc1nnc[nH]c1=S)C(F)(F)c1nnc(Br)nc1Cl; 1.7; 3.5; 19
O=C(Oc1nnno1)C1CCCCO1: OC(Oc1nnno1)=C1CCCCO1; 72.1; 70.4; <1
O=C(Oc1nnsc1OC(=O)n1ncnn1)C1COC(S)C1: O=C(Oc1snnc1OC(O)=C1COC(S)C1)n1ncnn1; 102.5; 102.0; <1